**Proton affinities, computed (gas phase, 298.15 K, ±0.5 kcal/mol)**

COC(=O)CC(=O)C=CCSC:

| ion formed | atom | proton affinity (kcal/mol) |
| --- | --- | --- |
| COC(=O)CC(=[OH+])C=CCSC | O | 215.9 |
| COC(=O)CC(=O)C=CC[SH+]C | S | 204.8 |

CC(O)(O)CC(=O)O:

| ion formed | atom | proton affinity (kcal/mol) |
| --- | --- | --- |
| CC(O)(O)CC(O)=[OH+] | O | 202.3 |

N#CC(O)Cc1cccs1:

| ion formed | atom | proton affinity (kcal/mol) |
| --- | --- | --- |
| [NH+]#CC(O)Cc1cccs1 | N | 190.0 |
| N#CC([OH2+])Cc1cccs1 | O | 179.9 |

CC(C)C1CC(N(C)C)CCC1=O:

| ion formed | atom | proton affinity (kcal/mol) |
| --- | --- | --- |
| CC(C)C1CC([NH+](C)C)CCC1=O | N | 228.6 |
| CC(C)C1CC(N(C)C)CCC1=[OH+] | O | 204.1 |